A relaxed molecule, calculated positions (Å). Atoms in the order of the SMILES, hydrogens last

O1: at (-2.071, 0.567, -1.310)
C2: at (-1.064, 0.348, -0.689)
C3: at (-0.615, -0.967, -0.080)
C4: at (0.729, -0.668, 0.586)
C5: at (0.985, 0.805, 0.330)
O6: at (1.931, 1.460, 0.683)
N7: at (-0.089, 1.287, -0.400)
H8: at (-0.552, -1.709, -0.873)
H9: at (-1.380, -1.300, 0.618)
H10: at (1.556, -1.238, 0.169)
H11: at (0.727, -0.833, 1.661)
H12: at (-0.156, 2.249, -0.694)

Bonds of each atom but hydrogen, with their lengths:
O1: C2 1.203
C2: O1 1.203, C3 1.517, N7 1.384
C3: C2 1.517, C4 1.529, H8 1.088, H9 1.088
C4: C3 1.529, C5 1.517, H10 1.088, H11 1.088
C5: C4 1.517, O6 1.204, N7 1.385
O6: C5 1.204
N7: C2 1.384, C5 1.385, H12 1.008

Double bonds: O1=C2, C5=O6

SMILES: O=C1CCC(=O)N1